**Conformers of C[C@@H](O)[C@H](N)O (computed, isolated molecules, atoms numbered as in the SMILES, hydrogens last, ±0.004 eV)**

| conformer | shape | energy above the lowest (eV) |
| --- | --- | --- |
| 1 | C1-C2-O3-H11 177°; C1-C2-C4-N5 -63°; C2-C4-N5-H13 87°; C2-C4-O6-H15 157° | 0.000 |
| 2 | C1-C2-O3-H11 165°; C1-C2-C4-N5 -178°; C2-C4-N5-H13 -72°; C2-C4-O6-H15 -65°; hydrogen bond O3-H···N5 2.23 Å | 0.028 |
| 3 | C1-C2-O3-H11 -50°; C1-C2-C4-N5 57°; C2-C4-N5-H13 -72°; C2-C4-O6-H15 -47°; hydrogen bond O6-H···O3 2.18 Å | 0.055 |
| 4 | C1-C2-O3-H11 36°; C1-C2-C4-N5 -63°; C2-C4-N5-H13 -69°; C2-C4-O6-H15 46° | 0.061 |
| 5 | C1-C2-O3-H11 -53°; C1-C2-C4-N5 -180°; C2-C4-N5-H13 163°; C2-C4-O6-H15 85° | 0.088 |